Computed conformers (isolated molecules, atoms numbered as in the SMILES, hydrogens last, ±0.1 kcal/mol)

c1ccc2nc(S[C@@H]3CC[C@H]4CCO[C@@H]4N3)nnc2c1:

conformer,shape,relative energy (kcal/mol)
1,N5-C6-S7-C8 -4°; C6-S7-C8-C9 -166°; S7 on C8 equatorial; C12 on C11 equatorial; O14 on C15 equatorial,0.00
2,N5-C6-S7-C8 174°; C6-S7-C8-C9 -162°; S7 on C8 equatorial; C12 on C11 equatorial; O14 on C15 equatorial,0.71
3,N5-C6-S7-C8 -180°; C6-S7-C8-C9 -80°; S7 on C8 equatorial; C12 on C11 equatorial; O14 on C15 equatorial,1.67
4,N5-C6-S7-C8 -5°; C6-S7-C8-C9 -74°; S7 on C8 equatorial; C12 on C11 equatorial; O14 on C15 equatorial,2.68
5,N5-C6-S7-C8 176°; C6-S7-C8-C9 -73°; S7 on C8 equatorial; C12 on C11 equatorial; O14 on C15 equatorial,3.28

c1ccc2nc(SCc3cnnnc3)ccc2c1:

conformer,shape,relative energy (kcal/mol)
1,N5-C6-S7-C8 -6°; C6-S7-C8-C9 -71°; S7-C8-C9-C10 -60°,0.00
2,N5-C6-S7-C8 -7°; C6-S7-C8-C9 -73°; S7-C8-C9-C10 119°,0.00
3,N5-C6-S7-C8 6°; C6-S7-C8-C9 74°; S7-C8-C9-C10 -116°,0.03
4,N5-C6-S7-C8 0°; C6-S7-C8-C9 180°; S7-C8-C9-C10 90°,1.81

c1ccc2nc3c(nc2c1)CCNC3:

conformer,shape,relative energy (kcal/mol)
1,differs in other angles,0.00
2,differs in other angles,0.31
3,differs in other angles,3.09